Distorted molecules: calculated positions (Å) and forces (meV/Å, ±9); atoms in the order of the SMILES, hydrogens last

## COC/C=C\[C@H]1C[C@@H]1c1ccc(C)cc1

Energy above the relaxed shape: 2559 meV

33
positions, forces
C 0.734 2.221 2.313 -1388 -3422 -1709
O 1.945 2.831 2.188 -264 2073 1466
C 2.726 2.393 1.181 -675 -665 -4051
C 3.267 1.049 1.350 298 -3124 659
C 2.856 -0.117 0.714 4085 1127 4125
C 1.963 -0.278 -0.324 -3749 1118 -3648
C 2.077 -1.425 -1.345 -542 250 3223
C 0.969 -1.429 -0.252 1343 -986 -855
C -0.468 -1.271 -0.568 -1703 1156 -147
C -1.098 -1.408 -1.849 9630 -2471 1112
C -2.365 -1.309 -2.004 -5087 221 -6164
C -3.217 -0.844 -1.084 -2470 1430 1096
C -4.709 -0.506 -1.334 3831 -54 -2171
C -2.634 -0.549 0.114 -4087 979 3511
C -1.353 -0.794 0.432 2238 -913 -1679
H 0.048 2.237 1.326 1548 180 1865
H 0.184 2.637 3.129 -180 369 391
H 0.948 1.094 2.534 -839 1618 -323
H 3.536 3.054 1.049 906 1108 137
H 2.173 2.420 0.152 513 107 1534
H 4.003 0.949 2.203 -880 -64 -1084
H 3.375 -1.044 1.117 -721 1006 -699
H 1.434 0.668 -0.727 1164 -1560 592
H 1.763 -1.261 -2.303 -710 710 -2217
H 2.910 -2.096 -1.275 166 -218 351
H 1.208 -2.112 0.560 -273 79 -35
H -0.296 -1.815 -2.611 -2249 947 906
H -2.764 -1.390 -3.083 515 -263 1699
H -4.915 0.497 -1.151 -280 1669 635
H -5.289 -1.125 -0.804 -2289 -2116 2210
H -4.925 -0.678 -2.368 -124 -147 -698
H -3.377 -0.201 0.968 1726 -478 -1699
H -0.986 -0.608 1.384 550 333 1664

## N#Cc1ccc(/C=C\[C@H]2C[C@H]2O)cc1

Energy above the relaxed shape: 4050 meV

25
positions, forces
N -3.095 2.757 4.227 4237 -2655 -2834
C -2.224 2.213 3.559 -3405 2045 928
C -1.315 1.657 2.502 427 1561 2122
C 0.039 2.324 2.402 -7010 -3555 762
C 0.884 1.642 1.698 5816 -85 -4300
C 0.547 0.459 0.923 668 3225 3277
C 1.582 -0.054 0.114 2569 -1634 -3516
C 1.417 -0.602 -1.174 764 2494 6570
C 0.243 -0.813 -1.800 -5479 609 -3109
C 0.274 -1.030 -3.383 -521 2061 -1287
C -0.066 -2.091 -2.496 -2889 -2967 407
O 0.825 -3.145 -2.378 -141 -990 3354
C -0.716 -0.061 1.195 7163 -5429 -7645
C -1.654 0.422 1.836 -2600 7734 6184
H 0.247 3.099 3.000 611 2895 1783
H 1.942 2.270 1.501 -2484 -2353 469
H 2.710 0.082 0.369 -2365 20 5
H 2.255 -0.867 -1.627 3588 -1212 -1956
H -0.684 -0.291 -1.470 981 -349 -89
H -0.496 -0.572 -4.054 576 -393 1098
H 1.252 -0.948 -3.846 33 -444 377
H -1.193 -2.512 -2.430 2408 1432 -290
H 0.685 -3.414 -1.381 803 372 -2985
H -0.818 -0.932 0.574 -657 -806 270
H -2.532 0.011 2.084 -3099 -1578 404

## O=C=NCBr

Energy above the relaxed shape: 195 meV

7
positions, forces
O 0.218 1.545 2.245 -131 1293 2207
C 0.168 1.091 1.195 205 -317 584
N 0.235 0.641 0.112 -31 -754 -2749
C -0.144 -0.559 -0.507 -1062 -655 -1008
Br 0.300 -0.593 -2.458 -155 253 593
H -1.269 -0.728 -0.497 1632 95 171
H 0.461 -1.398 -0.163 -459 84 201